**Acidities, calculated (isolated molecules, 298.15 K, ±0.5 kcal/mol)**

CSc1nc(S)co1:

ion formed: atom; deprotonation enthalpy (kcal/mol)
- CSc1nc([S-])co1: S; 337.6

Cc1coc(C(=O)O)n1:

- Cc1coc(C(=O)[O-])n1: O; 336.9

Cc1coc(CN)n1:

- Cc1coc(C[NH-])n1: N; 390.2